Dissociation curves (calculated, gas phase, molecules kept rigid in the shapes that they have in contact, zero with the same shapes far apart, machine-learned potential, ±0.1 kcal/mol):

[NH4+] and O=c1cccc[nH]1, H···O:

distance (Å),energy (kcal/mol)
1.01,-18.1
1.21,-39.0
1.41,-43.1
1.61,-41.0
1.81,-36.8
2.11,-30.1
2.41,-24.4
2.91,-17.6
3.41,-13.3
4.41,-8.4
5.41,-5.7
7.41,-3.3

SC1=NNCC1 and CC, S···C:

distance (Å),energy (kcal/mol)
3.60,-1.7
3.80,-2.7
4.00,-3.0
4.20,-2.8
4.40,-2.5
4.70,-2.0
5.00,-1.5
5.50,-0.9
6.00,-0.5
7.00,-0.2
8.00,-0.1
10.00,0.0

CC(N)(N)O and C1CO1, H···O:

distance (Å),energy (kcal/mol)
1.49,-2.3
1.69,-7.1
1.89,-8.1
2.09,-7.6
2.29,-6.5
2.59,-4.9
2.89,-3.5
3.39,-2.1
3.89,-1.3
4.89,-0.5
5.89,-0.2
7.89,-0.1

C=CCSSC and Fc1ccccc1, S···C:

distance (Å),energy (kcal/mol)
3.09,-2.6
3.29,-4.3
3.49,-4.7
3.69,-4.5
3.89,-4.0
4.19,-3.2
4.49,-2.4
4.99,-1.5
5.49,-0.9
6.49,-0.4
7.49,-0.2
9.49,-0.1

C=C(C)/C=C/S and c1ccoc1, S···C:

distance (Å),energy (kcal/mol)
3.42,-2.4
3.62,-4.1
3.82,-4.5
4.02,-4.3
4.22,-3.8
4.52,-3.0
4.82,-2.3
5.32,-1.4
5.82,-0.9
6.82,-0.4
7.82,-0.2
9.82,-0.1

[C-]#N and CN, N···H:

distance (Å),energy (kcal/mol)
1.64,-6.1
1.84,-9.4
2.04,-10.2
2.24,-9.8
2.44,-8.9
2.74,-7.4
3.04,-6.0
3.54,-4.3
4.04,-3.2
5.04,-2.0
6.04,-1.4
8.04,-0.8